**Computed proton affinities (isolated molecules, 298.15 K, from a machine-learned potential, ±2 kJ/mol)**

CC(=N)OCC1CCC1:

ion formed: atom, proton affinity (kJ/mol)
CC(=[NH2+])OCC1CCC1: N, 951.1
CC(=N)[OH+]CC1CCC1: O, 793.0

CSC1CCC(C(F)(F)F)CC1:

C[SH+]C1CCC(C(F)(F)F)CC1: S, 841.9

CC(C)PCC(C)(C)C:

CC(C)[PH2+]CC(C)(C)C: P, 944.7

O=C(CBr)OCO:

OCOC(=[OH+])CBr: O, 809.7
O=C(CBr)[OH+]CO: O, 730.0

CC(=O)N(C)CC(=O)O:

CC(=[OH+])N(C)CC(=O)O: O, 903.5

NCCC=CO:

[NH3+]CCC=CO: N, 934.9

CC(=O)c1ccnc(Cc2ccccc2)n1:

CC(=O)c1ccnc(Cc2ccccc2)[nH+]1: N, 935.0
CC(=O)c1cc[nH+]c(Cc2ccccc2)n1: N, 926.7
CC(=[OH+])c1ccnc(Cc2ccccc2)n1: O, 859.0

C=Cc1nc2ccc(C(F)(F)F)cc2[nH]1:

C=Cc1[nH]c2cc(C(F)(F)F)ccc2[nH+]1: N, 937.9

CCc1cc(C(=O)O)[nH]n1:

CCc1cc(C(=O)O)[nH][nH+]1: N, 894.5
CCc1cc(C(O)=[OH+])[nH]n1: O, 806.4

CC(C)c1nc(C=O)cs1:

CC(C)c1[nH+]c(C=O)cs1: N, 915.4
CC(C)c1nc(C=[OH+])cs1: O, 863.7

C=CCOC(=O)C(O)O:

C=CCOC(=[OH+])C(O)O: O, 835.6
C=CC[OH+]C(=O)C(O)O: O, 765.2

CSCC(N)Cc1ccccc1:

CSCC([NH3+])Cc1ccccc1: N, 955.5